# Calculated geometry and vibrations (gas phase, Å, at the energy minimum)

## CP(C)c1cc(C(F)(F)F)no1, C6H7F3NOP

Vibrational wavenumbers, cm⁻¹: 14, 30, 86, 109, 149, 175, 197, 207, 252, 289, 294, 370, 423, 429, 492, 560, 591, 665, 689, 727, 734, 758, 831, 841, 897, 921, 962, 975, 984, 991, 1084, 1158, 1192, 1234, 1276, 1320, 1335, 1465, 1471, 1476, 1478, 1484, 1500, 1608, 3038, 3040, 3129, 3130, 3138, 3138, 3287
Zero-point energy: 3.510 eV
Entropy at 298.15 K (vibrations below 60 cm^-1 counted as 60): 461.8 J/(mol K)
Rotational constants (GHz): 2.143, 0.370, 0.366

19
CP(C)c1cc(C(F)(F)F)no1
C 1.3140 0.0746 0.6534
H -2.5112 -2.7448 -0.6776
H 2.1782 -0.5484 0.7899
F 1.4259 3.2805 2.4784
H 0.0014 -0.5687 -3.0200
O -0.6729 0.8406 0.0601
C -1.9854 -1.9656 -0.1261
C 2.0303 2.2386 1.9278
P -0.3432 -1.7212 -0.9111
C 1.0887 1.3889 1.1327
H -1.5705 -0.1188 -2.3237
C 0.1685 -0.2216 -0.0157
F 3.0234 2.6962 1.1583
H -2.5828 -1.0555 -0.1319
F 2.5912 1.5165 2.9039
C -0.8721 -0.9379 -2.4856
H -1.3480 -1.7014 -3.1003
H -1.8530 -2.3063 0.8991
N -0.0823 1.8540 0.7883

## CO[C@]1(N(C)CC=O)CO[C@@](C)([N+](=O)[O-])N1, C8H15N3O5

Vibrational wavenumbers, cm⁻¹: 49, 60, 84, 92, 113, 132, 159, 184, 194, 207, 220, 231, 244, 278, 285, 337, 354, 375, 401, 407, 428, 474, 512, 544, 567, 602, 633, 717, 721, 733, 779, 845, 851, 868, 912, 929, 991, 1013, 1069, 1078, 1092, 1101, 1124, 1147, 1156, 1173, 1188, 1204, 1228, 1246, 1280, 1298, 1333, 1363, 1376, 1384, 1387, 1411, 1423, 1438, 1444, 1474, 1475, 1492, 1496, 1499, 1508, 1518, 1529, 1540, 1602, 1782, 2919, 3021, 3029, 3030, 3064, 3093, 3099, 3101, 3105, 3138, 3151, 3154, 3157, 3167, 3583
Zero-point energy: 6.831 eV
Entropy at 298.15 K (vibrations below 60 cm^-1 counted as 60): 530.9 J/(mol K)
Rotational constants (GHz): 0.780, 0.488, 0.412

31
CO[C@]1(N(C)CC=O)CO[C@@](C)([N+](=O)[O-])N1
C -2.1385 1.5583 -0.6791
C -1.4955 2.7474 -0.0108
C -1.2895 -0.9166 2.2575
C 1.5830 -0.8647 0.2961
O 0.9108 -2.0495 0.1482
H -0.9769 1.1834 -2.9665
O -1.6637 -0.2835 1.0472
H -2.9392 1.2221 -0.0209
N -1.2874 0.4521 -1.0528
H -0.3104 -1.8165 -1.5094
H 0.3691 1.5411 -1.8712
C -0.3626 -1.7474 -0.4251
H 0.8365 1.1003 0.3863
H -2.1680 -0.8800 2.8939
H -1.0057 -1.9594 2.0999
C -0.3819 0.7938 -2.1421
C 2.6712 -0.9676 1.3299
C -0.6908 -0.3119 0.0280
H 3.1973 -0.0206 1.4080
O -0.3290 2.8331 0.2937
N 0.6013 0.1280 0.5213
O 2.3117 -1.3630 -1.9685
H -1.0882 -2.4600 -0.0457
H 2.2071 -1.2113 2.2817
N 2.3358 -0.5415 -1.0713
H 3.3717 -1.7528 1.0529
H 0.1329 -0.0915 -2.5068
H -0.4634 -0.3925 2.7348
H -2.1877 3.5842 0.1988
O 2.8756 0.5534 -1.1226
H -2.6254 1.9333 -1.5854

## C[C@H]1COC(=O)[C@@H]1Cc1ccccc1, C12H14O2

Vibrational wavenumbers, cm⁻¹: 31, 61, 70, 107, 178, 196, 205, 233, 278, 341, 358, 413, 464, 480, 533, 541, 614, 628, 666, 714, 721, 774, 786, 831, 866, 883, 922, 940, 966, 991, 993, 1010, 1018, 1048, 1059, 1068, 1102, 1120, 1147, 1171, 1176, 1188, 1202, 1219, 1238, 1248, 1286, 1313, 1337, 1361, 1366, 1377, 1386, 1420, 1425, 1486, 1489, 1503, 1508, 1529, 1534, 1631, 1654, 1841, 3003, 3032, 3038, 3050, 3054, 3098, 3107, 3113, 3133, 3163, 3182, 3190, 3199, 3208
Zero-point energy: 6.436 eV
Entropy at 298.15 K (vibrations below 60 cm^-1 counted as 60): 459.3 J/(mol K)
Rotational constants (GHz): 1.107, 0.524, 0.434

28
C[C@H]1COC(=O)[C@@H]1Cc1ccccc1
C 1.0780 0.8591 -0.3579
C 3.5579 -0.4383 -0.2167
H -1.9923 -0.9445 2.7158
H 4.5143 -0.9389 -0.1635
H -3.4091 -1.3687 0.1746
C 2.8944 -0.3237 -1.4337
C -0.2700 1.5272 -0.4187
C 2.9863 0.1004 0.9304
C 1.6644 0.3215 -1.5053
H 3.4984 0.0235 1.8794
H -2.9352 0.3438 1.9609
C 1.7556 0.7438 0.8563
C -1.4580 -0.5408 0.6586
C -2.3524 -1.5797 -0.0061
H 1.3176 1.1686 1.7515
H 1.1513 0.4088 -2.4533
H 3.3361 -0.7333 -2.3313
H -1.2675 0.6373 2.4584
C -1.5845 -0.2460 -1.6943
O -2.0993 -1.4670 -1.4171
C -1.4456 0.5492 -0.4070
C -1.9414 -0.1018 2.0264
H -0.3749 2.2039 0.4305
O -1.3166 0.0995 -2.8088
H -2.3746 1.1275 -0.3260
H -2.1345 -2.6031 0.2859
H -0.4502 -0.9553 0.7370
H -0.3482 2.1271 -1.3262

## CP(C)C[C@](O)(C#N)CN, C6H13N2OP

Vibrational wavenumbers, cm⁻¹: 36, 83, 114, 117, 173, 178, 200, 216, 225, 268, 276, 286, 306, 351, 400, 473, 583, 621, 654, 682, 701, 728, 773, 795, 838, 861, 898, 925, 955, 974, 1012, 1081, 1113, 1120, 1192, 1265, 1292, 1320, 1333, 1337, 1400, 1433, 1459, 1469, 1471, 1478, 1485, 1502, 1662, 2275, 3025, 3028, 3036, 3046, 3094, 3107, 3114, 3114, 3129, 3142, 3518, 3611, 3672
Zero-point energy: 5.209 eV
Entropy at 298.15 K (vibrations below 60 cm^-1 counted as 60): 459.6 J/(mol K)
Rotational constants (GHz): 1.762, 0.727, 0.632

23
CP(C)C[C@](O)(C#N)CN
N -0.6065 2.7066 -1.8643
H 2.6621 -2.0669 0.1147
C -0.9884 -2.2182 1.0431
C 0.0544 1.4672 -1.4652
P 0.2886 -1.5825 -0.1109
H 1.1311 1.5981 -1.5697
H 0.4603 0.0847 1.6918
H -1.5854 2.5448 -2.0623
H 1.6499 0.3454 0.4202
H -0.1643 3.1395 0.1568
C 1.7580 -2.4100 0.6155
C -0.2179 1.2434 0.0275
H -1.9451 -1.7355 0.8556
H 1.8456 -2.2148 1.6857
H -0.2471 0.5861 -2.0340
N -2.8117 0.7713 0.2554
H -0.7034 -2.0600 2.0845
O 0.1133 2.4131 0.7366
H -0.1882 3.0884 -2.6992
C 0.6026 0.0997 0.6091
H -1.1066 -3.2874 0.8679
H 1.6732 -3.4847 0.4596
C -1.6746 0.9718 0.1817